# Bond lengths and angles, calculated (isolated molecules, atoms numbered as in the SMILES, hydrogens last)

## COc1ccc(/C(C[S@@](C)=O)=N/O)cc1

{"bond": "C1-O2", "length_angstrom": 1.415}
{"bond": "O2-C3", "length_angstrom": 1.357}
{"bond": "C3:C4", "length_angstrom": 1.389}
{"bond": "C4:C5", "length_angstrom": 1.395}
{"bond": "C5:C6", "length_angstrom": 1.391}
{"bond": "C6-C7", "length_angstrom": 1.474}
{"bond": "C7-C8", "length_angstrom": 1.498}
{"bond": "C8-S9", "length_angstrom": 1.835}
{"bond": "S9-C10", "length_angstrom": 1.790}
{"bond": "S9=O11", "length_angstrom": 1.483}
{"bond": "C7=N12", "length_angstrom": 1.287}
{"bond": "N12-O13", "length_angstrom": 1.406}
{"bond": "C6:C14", "length_angstrom": 1.405}
{"bond": "C14:C15", "length_angstrom": 1.378}
{"bond": "C15:C3", "length_angstrom": 1.400}

{"angle": "C1-O2-C3", "value_degrees": 116.9}
{"angle": "O2-C3-C4", "value_degrees": 124.6}
{"angle": "O2-C3-C15", "value_degrees": 115.7}
{"angle": "C4-C3-C15", "value_degrees": 119.8}
{"angle": "C3-C4-C5", "value_degrees": 119.7}
{"angle": "C4-C5-C6", "value_degrees": 121.0}
{"angle": "C5-C6-C7", "value_degrees": 120.9}
{"angle": "C5-C6-C14", "value_degrees": 118.6}
{"angle": "C7-C6-C14", "value_degrees": 120.5}
{"angle": "C6-C7-C8", "value_degrees": 121.0}
{"angle": "C6-C7-N12", "value_degrees": 116.5}
{"angle": "C8-C7-N12", "value_degrees": 122.5}
{"angle": "C7-C8-S9", "value_degrees": 118.4}
{"angle": "C8-S9-C10", "value_degrees": 98.7}

## C#C/C=C/N[C@@H](C=C)c1ccc(F)cc1

{"bond": "C1#C2", "length_angstrom": 1.209}
{"bond": "C2-C3", "length_angstrom": 1.422}
{"bond": "C3=C4", "length_angstrom": 1.348}
{"bond": "C4-N5", "length_angstrom": 1.378}
{"bond": "N5-C6", "length_angstrom": 1.453}
{"bond": "C6-C7", "length_angstrom": 1.502}
{"bond": "C7=C8", "length_angstrom": 1.331}
{"bond": "C6-C9", "length_angstrom": 1.519}
{"bond": "C9:C10", "length_angstrom": 1.393}
{"bond": "C10:C11", "length_angstrom": 1.389}
{"bond": "C11:C12", "length_angstrom": 1.383}
{"bond": "C12-F13", "length_angstrom": 1.343}
{"bond": "C12:C14", "length_angstrom": 1.382}
{"bond": "C14:C15", "length_angstrom": 1.391}
{"bond": "C15:C9", "length_angstrom": 1.391}

{"angle": "C1-C2-C3", "value_degrees": 178.7}
{"angle": "C2-C3-C4", "value_degrees": 121.2}
{"angle": "C3-C4-N5", "value_degrees": 126.2}
{"angle": "C4-N5-C6", "value_degrees": 120.3}
{"angle": "N5-C6-C7", "value_degrees": 108.7}
{"angle": "N5-C6-C9", "value_degrees": 111.9}
{"angle": "C7-C6-C9", "value_degrees": 109.8}
{"angle": "C6-C7-C8", "value_degrees": 123.6}
{"angle": "C6-C9-C10", "value_degrees": 119.2}
{"angle": "C6-C9-C15", "value_degrees": 121.5}
{"angle": "C10-C9-C15", "value_degrees": 119.2}
{"angle": "C9-C10-C11", "value_degrees": 121.0}
{"angle": "C10-C11-C12", "value_degrees": 118.3}
{"angle": "C11-C12-F13", "value_degrees": 118.8}

## C#C/C=C\N[C@@H](C=C)c1ccc(F)cc1

{"bond": "C1#C2", "length_angstrom": 1.210}
{"bond": "C2-C3", "length_angstrom": 1.420}
{"bond": "C3=C4", "length_angstrom": 1.349}
{"bond": "C4-N5", "length_angstrom": 1.373}
{"bond": "N5-C6", "length_angstrom": 1.455}
{"bond": "C6-C7", "length_angstrom": 1.508}
{"bond": "C7=C8", "length_angstrom": 1.331}
{"bond": "C6-C9", "length_angstrom": 1.516}
{"bond": "C9:C10", "length_angstrom": 1.394}
{"bond": "C10:C11", "length_angstrom": 1.389}
{"bond": "C11:C12", "length_angstrom": 1.384}
{"bond": "C12-F13", "length_angstrom": 1.344}
{"bond": "C12:C14", "length_angstrom": 1.381}
{"bond": "C14:C15", "length_angstrom": 1.392}
{"bond": "C15:C9", "length_angstrom": 1.392}

{"angle": "C1-C2-C3", "value_degrees": 176.8}
{"angle": "C2-C3-C4", "value_degrees": 120.9}
{"angle": "C3-C4-N5", "value_degrees": 124.8}
{"angle": "C4-N5-C6", "value_degrees": 118.9}
{"angle": "N5-C6-C7", "value_degrees": 107.6}
{"angle": "N5-C6-C9", "value_degrees": 114.2}
{"angle": "C7-C6-C9", "value_degrees": 113.4}
{"angle": "C6-C7-C8", "value_degrees": 125.6}
{"angle": "C6-C9-C10", "value_degrees": 119.4}
{"angle": "C6-C9-C15", "value_degrees": 121.7}
{"angle": "C10-C9-C15", "value_degrees": 118.9}
{"angle": "C9-C10-C11", "value_degrees": 121.2}
{"angle": "C10-C11-C12", "value_degrees": 118.3}
{"angle": "C11-C12-F13", "value_degrees": 118.8}